Calculated conformers (gas phase, atoms numbered as in the SMILES, hydrogens last, ±0.4 kJ/mol):

**CC[C@@H]1C[C@@H](C(C)C)CO1**

conformer,shape,ΔE (kJ/mol)
1,C1-C2-C3-C4 -67°; C4-C5-C6-C7 -63°,0.00
2,C1-C2-C3-C4 174°; C4-C5-C6-C7 -61°,0.53
3,C1-C2-C3-C4 56°; C4-C5-C6-C7 -61°,0.99
4,C1-C2-C3-C4 179°; C4-C5-C6-C7 56°,4.72
5,C1-C2-C3-C4 178°; C4-C5-C6-C7 -178°,6.07

**CC[C@@H]1C[C@H](C(C)C)CO1**

conformer,shape,ΔE (kJ/mol)
1,C1-C2-C3-C4 -179°; C4-C5-C6-C7 -176°,0.00
2,C1-C2-C3-C4 -65°; C4-C5-C6-C7 -176°,0.62
3,C1-C2-C3-C4 60°; C4-C5-C6-C7 -175°,2.69
4,C1-C2-C3-C4 -179°; C4-C5-C6-C7 171°,3.24
5,C1-C2-C3-C4 179°; C4-C5-C6-C7 75°,6.40

**CC[C@@H]1C[C@@H](C(N)=O)CO1**

conformer,shape,ΔE (kJ/mol)
1,C1-C2-C3-C4 -178°; C4-C5-C6-N7 74°; C5-C6-N7-H20 6°; hydrogen bond N7-H···O10 2.09 Å,0.00
2,C1-C2-C3-C4 -66°; C4-C5-C6-N7 77°; C5-C6-N7-H20 179°; hydrogen bond N7-H···O10 2.10 Å,1.00
3,C1-C2-C3-C4 179°; C4-C5-C6-N7 -149°; C5-C6-N7-H20 179°,2.97
4,C1-C2-C3-C4 64°; C4-C5-C6-N7 74°; C5-C6-N7-H20 7°; hydrogen bond N7-H···O10 2.11 Å,3.21